Heats of reaction (calculated, gas phase, 298.15 K, from a machine-learned potential, ±0.6 kcal/mol):

reaction	heat of reaction (kcal/mol)
COCC=C=O + methane (C) → CC=C=O + dimethyl ether (COC)	6.0
C=CC(=O)CC(C)C + bromine (BrBr) → CC(C)CC(=O)C(Br)CBr	-27.3
COC(=O)c1cnccc1C + chlorine (ClCl) → COC(=O)c1cncc(Cl)c1C + hydrogen chloride (Cl)	-27.4
CC=CC(=O)N=[N+]=[N-] + chlorine (ClCl) → [N-]=[N+]=NC(=O)C=CCCl + hydrogen chloride (Cl)	-25.9
CN=NC[Si](C)(C)C + chlorine (ClCl) → C[Si](C)(C)CN=NCCl + hydrogen chloride (Cl)	-27.6
COC(=O)CC#CCC(N)=O + chlorine (ClCl) → COC(=O)C(Cl)C#CCC(N)=O + hydrogen chloride (Cl)	-22.1
C=CCC#CCS(C)(=O)=O + methane (C) → ethylene (C=C) + CCC#CCS(C)(=O)=O	5.4
O=C(Cl)Cc1ccc(C(F)(F)F)cc1 + nitric acid (O[N+](=O)[O-]) → O=C(Cl)Cc1ccc(C(F)(F)F)c([N+](=O)[O-])c1 + water (O)	-21.2